Reaction energies, computed (isolated molecules, 298.15 K, from a machine-learned potential, ±0.04 eV)

reaction                                                                                                        type                                             reaction enthalpy (eV)
CC(C)c1nc(Cc2ccccc2)co1 + methane (C) -> propane (CCC) + Cc1nc(Cc2ccccc2)co1                                    exchange of groups with methane                  0.157
CC(C)c1nc(Cc2ccccc2)co1 + nitric acid (O[N+](=O)[O-]) -> CC(C)c1nc(Cc2ccccc2[N+](=O)[O-])co1 + water (O)        nitration of the aromatic ring with nitric acid  -1.255
CC(C)c1nc(Cc2ccccc2)co1 + nitric acid (O[N+](=O)[O-]) -> CC(C)c1nc(Cc2cccc([N+](=O)[O-])c2)co1 + water (O)      nitration of the aromatic ring with nitric acid  -1.338
CC(C)c1nc(Cc2ccccc2)co1 + chlorine (ClCl) -> CC(C)(Cl)c1nc(Cc2ccccc2)co1 + hydrogen chloride (Cl)               chlorination of a saturated carbon               -1.310
CC#CC=CC(=O)OC + hydrogen bromide (Br) -> CC#CCC(Br)C(=O)OC                                                     addition of hydrogen bromide to the C=C bond     -0.427
CC#CC=CC(=O)OC + water (O) -> CC#CC(O)CC(=O)OC                                                                  addition of water to the C=C bond                -0.269
CC#CC=CC(=O)OC + water (O) -> CC#CCC(O)C(=O)OC                                                                  addition of water to the C=C bond                -0.305
CC#CC=CC(=O)OC + hydrogen ([H][H]) -> CC=CC=CC(=O)OC                                                            hydrogenation of the C#C bond to C=C             -1.804
NCc1cccc(S(=O)(=O)NCC=O)c1 + methanol (CO) -> COC(O)CNS(=O)(=O)c1cccc(CN)c1                                     addition of methanol to the carbonyl group       -0.625
NCc1cccc(S(=O)(=O)NCC=O)c1 + nitric acid (O[N+](=O)[O-]) -> NCc1cc(S(=O)(=O)NCC=O)ccc1[N+](=O)[O-] + water (O)  nitration of the aromatic ring with nitric acid  -1.120
NCc1cccc(S(=O)(=O)NCC=O)c1 + methane (C) -> formaldehyde (C=O) + CCNS(=O)(=O)c1cccc(CN)c1                       exchange of groups with methane                  0.426
NCc1cccc(S(=O)(=O)NCC=O)c1 + methane (C) -> methylamine (CN) + Cc1cccc(S(=O)(=O)NCC=O)c1                        exchange of groups with methane                  0.185
CC(=O)CC(O)c1ccncc1 + chlorine (ClCl) -> CC(=O)CC(O)c1ccncc1Cl + hydrogen chloride (Cl)                         chlorination of the aromatic ring                -1.282
CC(=O)CC(O)c1ccncc1 + nitric acid (O[N+](=O)[O-]) -> CC(=O)CC(O)c1ccncc1[N+](=O)[O-] + water (O)                nitration of the aromatic ring with nitric acid  -1.164
CC(=O)CC(O)c1ccncc1 + water (O) -> CC(O)(O)CC(O)c1ccncc1                                                        hydration of the carbonyl group                  -0.245
CC(=O)CC(O)c1ccncc1 + hydroxylamine (NO) -> CC(CC(O)c1ccncc1)=NO + water (O)                                    oxime formation                                  -0.455